**Bonds broken and formed, computed (gas phase, 298.15 K, bond dissociation enthalpies in kcal/mol, ±0.5 kcal/mol)**

CC(=O)OCNCN(C)C + F -> CC(=O)OCF + CN(C)CN; broken C-N in CC(=O)OCNCN(C)C 88.9, F-H in F 136.3; formed C-F in CC(=O)OCF 115.0, N-H in CN(C)CN 100.5; ΔH 225.2 - 215.5 = 9.7 kcal/mol